**Acidities (computed, isolated molecules, 298.15 K, machine-learned potential, ±0.02 eV)**

N=C(Cc1ccc([N+](=O)[O-])cc1)B(O)O

{"ion_formed": "N=C(Cc1ccc([N+](=O)[O-])cc1)B([O-])O", "atom": "O", "deprotonation_enthalpy_ev": 14.643}

CC(C)N1CCC(S(C)(=O)=O)C1

{"ion_formed": "[CH2-]S(=O)(=O)C1CCN(C(C)C)C1", "atom": "C", "deprotonation_enthalpy_ev": 15.832}
{"ion_formed": "CC(C)N1CC[C-](S(C)(=O)=O)C1", "atom": "C", "deprotonation_enthalpy_ev": 15.978}

N#CCCCCCC(=O)O

{"ion_formed": "N#CCCCCCC(=O)[O-]", "atom": "O", "deprotonation_enthalpy_ev": 14.556}
{"ion_formed": "N#CCCCC[CH-]C(=O)O", "atom": "C", "deprotonation_enthalpy_ev": 15.654}
{"ion_formed": "N#C[CH-]CCCCC(=O)O", "atom": "C", "deprotonation_enthalpy_ev": 16.151}

CC(C#N)C(F)F

{"ion_formed": "C[C-](C#N)C(F)F", "atom": "C", "deprotonation_enthalpy_ev": 15.395}

CP(C)C(=NO)c1cccc(NC(Cl)c2ncoc2CCO)c1

{"ion_formed": "CP(C)C(=N[O-])c1cccc(NC(Cl)c2ncoc2CCO)c1", "atom": "O", "deprotonation_enthalpy_ev": 14.873}